Calculated isomers of C11H20O (gas phase, 298.15 K, machine-learned potential, ±2 kJ/mol)

isomer: enthalpy above the lowest of these (kJ/mol)
- OC[C@@H](CC1CCC1)C1CCC1: 114.7
- C=CC[C@@H](CCC(C)=O)C(C)C: 0.0
- CC(C)C[C@@H](CC=O)C1CCC1: 37.6
- COCC[C@@H](CC1CC1)C1CC1: 173.7